Reaction energies, calculated (isolated molecules, 298.15 K, from a machine-learned potential, ±0.02 eV)

| reaction | reaction enthalpy (eV) |
| --- | --- |
| CC(=O)N=CCCO + [H][H] → CC(=O)NCCCO | -1.355 |
| CC(=O)N=CCCl + C → C=NC(C)=O + CCCl | 0.253 |